Relaxed molecules: computed positions (pm); atoms in the order of the SMILES, hydrogens last

atom x y z
C1 -78.3 -277.3 -106.6
C2 -65.8 -217.7 12.8
C3 -92.9 -291.6 140.6
C4 -25.3 -78.3 27.1
C5 -5.7 -4.1 143.0
C6 33.8 125.7 104.8
C7 37.4 128.0 -33.7
C8 70.6 231.5 -130.8
C9 114.6 365.5 -78.4
O10 63.7 207.7 -250.4
N11 1.3 3.9 -78.1
H12 -59.1 -225.6 -199.6
H13 -108.5 -380.7 -113.7
H14 -4.3 -293.0 204.0
H15 -172.7 -243.3 197.0
H16 -122.3 -394.1 119.9
H17 -18.7 -40.6 243.4
H18 56.8 208.3 169.8
H19 120.8 435.7 -160.8
H20 212.6 355.8 -31.5
H21 45.4 402.5 -2.8
H22 -3.6 -18.1 -176.0

Bonds of each atom but hydrogen, with their lengths:
C1: C2 134.0, H12 108.1, H13 108.0
C2: C1 134.0, C3 150.1, C4 145.9
C3: C2 150.1, H14 109.0, H15 109.0, H16 108.6
C4: C2 145.9, C5 139.0, N11 136.1
C5: C4 139.0, C6 141.0, H17 107.6
C6: C5 141.0, C7 138.6, H18 107.6
C7: C6 138.6, C8 145.7, N11 136.7
C8: C7 145.7, C9 150.5, O10 122.1
C9: C8 150.5, H19 108.4, H20 109.1, H21 109.0
O10: C8 122.1
N11: C4 136.1, C7 136.7, H22 100.5

Double bonds: C1=C2, C8=O10
Aromatic bonds: C4:C5, C4:N11, C5:C6, C6:C7, C7:N11

SMILES: C=C(C)c1ccc(C(C)=O)[nH]1

atom x y z
C1 -177.6 218.4 187.8
C2 -47.3 143.4 197.1
O3 25.3 155.2 293.7
C4 -8.2 53.2 84.0
C5 113.4 -14.8 92.5
C6 153.6 -99.5 -9.5
C7 71.6 -116.8 -120.7
C8 116.6 -205.0 -233.6
F9 185.2 -135.7 -325.4
F10 196.6 -303.3 -191.2
F11 13.4 -261.8 -296.7
C12 -49.6 -49.6 -130.5
C13 -89.3 35.4 -28.0
H14 -190.2 277.5 277.9
H15 -261.1 149.2 177.4
H16 -177.9 283.8 100.6
H17 174.7 0.0 180.2
H18 247.3 -152.7 -2.8
H19 -112.7 -64.1 -217.0
H20 -183.7 87.1 -36.0

Bonds of each atom but hydrogen, with their lengths:
C1: C2 150.6, H14 108.5, H15 108.9, H16 109.0
C2: C1 150.6, O3 121.4, C4 149.9
O3: C2 121.4
C4: C2 149.9, C5 139.6, C13 139.4
C5: C4 139.6, C6 138.5, H17 108.0
C6: C5 138.5, C7 139.2, H18 108.0
C7: C6 139.2, C8 150.2, C12 138.9
C8: C7 150.2, F9 133.9, F10 133.6, F11 133.6
F9: C8 133.9
F10: C8 133.6
F11: C8 133.6
C12: C7 138.9, C13 139.0, H19 108.0
C13: C4 139.4, C12 139.0, H20 107.9

Double bond: C2=O3
Aromatic bonds: C4:C5, C4:C13, C5:C6, C6:C7, C7:C12, C12:C13

SMILES: CC(=O)c1ccc(C(F)(F)F)cc1

atom x y z
C1 -177.5 93.1 132.1
C2 -131.1 -31.7 140.4
C3 -219.5 -152.7 139.7
C4 17.5 -58.6 149.8
C5 69.9 -113.6 20.1
O6 108.4 -227.7 5.2
C7 74.6 -21.8 -101.3
O8 106.5 -93.5 -215.6
S9 205.8 107.2 -74.4
C10 174.9 189.9 -230.3
O11 156.6 198.3 32.3
H12 -110.2 177.8 132.0
H13 -283.7 112.4 125.1
H14 -324.2 -124.9 130.2
H15 -206.6 -210.0 231.5
H16 -193.8 -219.5 57.2
H17 69.9 34.7 170.7
H18 38.8 -132.1 227.4
H19 -18.8 33.9 -111.8
H20 133.6 -181.0 -183.5
H21 73.4 229.3 -228.3
H22 246.8 271.3 -236.9
H23 189.0 119.2 -311.6

Bonds of each atom but hydrogen, with their lengths:
C1: C2 133.4, H12 108.2, H13 108.2
C2: C1 133.4, C3 149.9, C4 151.3
C3: C2 149.9, H14 108.7, H15 109.0, H16 109.2
C4: C2 151.3, C5 150.3, H17 109.0, H18 109.0
C5: C4 150.3, O6 121.3, C7 152.3
O6: C5 121.3
C7: C5 152.3, O8 138.6, S9 186.0, H19 109.3
O8: C7 138.6, H20 97.1
S9: C7 186.0, C10 179.2, O11 148.7
C10: S9 179.2, H21 108.9, H22 108.8, H23 108.7
O11: S9 148.7

Double bonds: C1=C2, C5=O6, S9=O11

C7 [C@H]: H19, O8, S9 anticlockwise seen from C5

SMILES: C=C(C)CC(=O)[C@H](O)[S@@](C)=O

atom x y z
O1 329.6 1.0 161.3
C2 216.4 -30.5 133.6
N3 163.2 -125.2 51.6
C4 24.2 -77.6 63.0
C5 -36.8 -25.9 -64.4
C6 -184.6 19.6 -59.8
C7 -204.1 -45.2 -198.7
C8 -77.6 -129.7 -171.7
C9 77.4 25.7 167.0
C10 64.8 174.8 141.0
O11 139.7 217.8 28.6
H12 207.5 -188.3 -13.2
H13 -41.3 -153.2 107.3
H14 26.1 51.9 -107.4
H15 -239.5 -34.9 17.1
H16 -204.9 126.0 -49.6
H17 -187.1 26.8 -278.4
H18 -297.2 -98.0 -217.5
H19 -9.1 -147.4 -254.2
H20 -103.5 -225.1 -125.3
H21 46.5 2.0 268.9
H22 96.3 228.8 230.7
H23 -38.8 201.6 120.8
H24 232.8 205.0 49.5

Bonds of each atom but hydrogen, with their lengths:
O1: C2 120.7
C2: O1 120.7, N3 136.1, C9 153.6
N3: C2 136.1, C4 147.4, H12 100.7
C4: N3 147.4, C5 150.4, C9 155.9, H13 109.4
C5: C4 150.4, C6 154.7, C8 154.8, H14 108.9
C6: C5 154.7, C7 154.5, H15 109.1, H16 108.8
C7: C6 154.5, C8 154.5, H17 108.7, H18 108.7
C8: C5 154.8, C7 154.5, H19 108.7, H20 109.2
C9: C2 153.6, C4 155.9, C10 151.9, H21 109.1
C10: C9 151.9, O11 141.7, H22 109.3, H23 108.9
O11: C10 141.7, H24 96.3

Double bond: O1=C2

C4 [C@H]: H13, C5, C9 anticlockwise seen from N3

SMILES: O=C1N[C@H](C2CCC2)[C@@H]1CO

atom x y z
C1 -148.5 -292.2 -58.0
C2 -183.5 -210.6 -157.3
O3 -164.8 -76.3 -166.2
C4 -105.6 -12.5 -52.9
C5 -130.2 133.5 -75.4
C6 -164.0 225.9 15.4
C7 -188.6 201.0 159.5
C8 -257.4 312.7 233.6
O9 -155.7 98.2 215.8
C10 43.4 -38.4 -44.8
C11 108.1 -38.7 78.6
C12 245.4 -58.0 86.4
C13 320.9 -77.9 -29.3
N14 459.9 -91.9 -22.0
C15 256.0 -78.0 -152.7
C16 118.8 -57.9 -160.2
H17 -173.1 -396.7 -67.3
H18 -95.5 -259.7 30.2
H19 -233.9 -246.6 -245.8
H20 -154.4 -46.5 38.3
H21 -117.2 164.4 -178.6
H22 -178.7 327.8 -18.1
H23 -273.7 283.9 337.0
H24 -196.0 402.6 229.4
H25 -352.5 336.4 185.9
H26 50.5 -23.2 168.7
H27 294.4 -57.9 182.9
H28 500.1 -142.8 -99.0
H29 492.9 -127.3 66.1
H30 313.2 -93.6 -243.3
H31 69.5 -59.7 -256.4

Bonds of each atom but hydrogen, with their lengths:
C1: C2 133.2, H17 107.8, H18 107.9
C2: C1 133.2, O3 135.9, H19 108.0
O3: C2 135.9, C4 142.9
C4: O3 142.9, C5 149.8, C10 151.5, H20 108.9
C5: C4 149.8, C6 133.9, H21 108.5
C6: C5 133.9, C7 148.3, H22 108.3
C7: C6 148.3, C8 150.7, O9 121.7
C8: C7 150.7, H23 108.6, H24 108.9, H25 109.0
O9: C7 121.7
C10: C4 151.5, C11 139.3, C16 139.2
C11: C10 139.3, C12 138.9, H26 108.1
C12: C11 138.9, C13 139.6, H27 108.2
C13: C12 139.6, N14 139.9, C15 139.4
N14: C13 139.9, H28 100.7, H29 100.5
C15: C13 139.4, C16 138.9, H30 108.3
C16: C10 139.2, C15 138.9, H31 108.1

Double bonds: C1=C2, C5=C6, C7=O9
Aromatic bonds: C10:C11, C10:C16, C11:C12, C12:C13, C13:C15, C15:C16

C4 [C@H]: H20, C5, C10 anticlockwise seen from O3
C5=C6 Z: C4 and C7 on the same side

SMILES: C=CO[C@H](/C=C\C(C)=O)c1ccc(N)cc1

atom x y z
N1 137.3 45.4 348.6
C2 117.1 101.0 249.3
C3 93.6 167.3 121.1
C4 177.3 102.0 9.7
C5 155.8 176.6 -114.6
N6 138.4 235.2 -212.8
C7 146.0 -48.0 -9.2
C8 0.3 -76.4 -33.6
C9 -82.3 -116.3 71.6
C10 -217.7 -139.2 50.6
C11 -272.4 -122.4 -76.2
C12 -190.7 -83.3 -181.8
C13 -55.2 -60.5 -160.6
H14 119.2 272.8 130.7
H15 -12.4 160.2 97.0
H16 283.0 111.9 35.1
H17 206.5 -84.7 -92.1
H18 179.2 -99.5 80.9
H19 -40.0 -130.0 170.3
H20 -280.3 -170.4 133.0
H21 -377.7 -140.3 -92.7
H22 -232.4 -70.9 -280.8
H23 7.5 -30.3 -243.3

Bonds of each atom but hydrogen, with their lengths:
N1: C2 115.6
C2: N1 115.6, C3 146.2
C3: C2 146.2, C4 153.9, H14 109.0, H15 108.9
C4: C3 153.9, C5 146.6, C7 154.4, H16 109.2
C5: C4 146.6, N6 115.7
N6: C5 115.7
C7: C4 154.4, C8 150.4, H17 109.0, H18 109.0
C8: C7 150.4, C9 139.6, C13 139.5
C9: C8 139.6, C10 138.9, H19 108.3
C10: C9 138.9, C11 139.1, H20 108.1
C11: C10 139.1, C12 139.1, H21 108.1
C12: C11 139.1, C13 139.0, H22 108.1
C13: C8 139.5, C12 139.0, H23 108.1

Triple bonds: N1#C2, C5#N6
Aromatic bonds: C8:C9, C8:C13, C9:C10, C10:C11, C11:C12, C12:C13

C4 [C@H]: H16, C5, C7 anticlockwise seen from C3

SMILES: N#CC[C@H](C#N)Cc1ccccc1

atom x y z
Cl1 130.9 -66.5 357.3
C2 198.6 79.0 275.9
C3 139.0 94.9 140.8
C4 209.8 80.7 29.0
C5 154.8 94.7 -109.5
O6 17.1 125.7 -114.2
C7 -72.3 22.7 -103.8
C8 -204.7 55.4 -132.8
C9 -303.2 -41.8 -124.8
C10 -270.9 -172.3 -88.2
C11 -139.0 -203.8 -59.0
C12 -38.9 -107.0 -66.1
H13 175.4 162.6 341.3
H14 306.2 65.0 271.2
H15 33.0 116.6 135.7
H16 315.6 57.2 34.7
H17 204.6 177.4 -160.2
H18 175.2 4.1 -167.5
H19 -227.9 156.9 -161.5
H20 -405.5 -15.7 -147.8
H21 -347.7 -248.0 -82.1
H22 -112.6 -304.2 -29.1
H23 62.4 -133.0 -39.6

Bonds of each atom but hydrogen, with their lengths:
Cl1: C2 179.9
C2: Cl1 179.9, C3 148.5, H13 108.6, H14 108.6
C3: C2 148.5, C4 133.1, H15 108.3
C4: C3 133.1, C5 149.7, H16 108.5
C5: C4 149.7, O6 141.2, H17 109.0, H18 109.5
O6: C5 141.2, C7 136.8
C7: O6 136.8, C8 139.4, C12 139.1
C8: C7 139.4, C9 138.6, H19 108.0
C9: C8 138.6, C10 139.3, H20 108.1
C10: C9 139.3, C11 138.7, H21 108.0
C11: C10 138.7, C12 139.4, H22 108.0
C12: C7 139.1, C11 139.4, H23 107.9

Double bond: C3=C4
Aromatic bonds: C7:C8, C7:C12, C8:C9, C9:C10, C10:C11, C11:C12

C3=C4 E: C2 and C5 on opposite sides

SMILES: ClC/C=C/COc1ccccc1

atom x y z
Cl1 -108.2 79.0 293.7
C2 -102.9 -86.8 222.8
C3 -218.0 -103.8 124.8
C4 -167.0 -33.6 -0.5
C5 -19.6 -77.7 -9.6
C6 67.5 21.0 -82.2
C7 127.6 -10.5 -203.5
C8 206.0 84.8 -267.9
N9 227.9 207.4 -220.2
C10 169.9 237.1 -103.5
C11 90.3 149.0 -31.7
C12 23.0 -104.6 137.5
H13 -107.2 -153.7 308.1
H14 -312.0 -64.6 163.0
H15 -230.4 -210.7 105.5
H16 -172.7 74.4 13.2
H17 -223.1 -59.0 -90.3
H18 -15.7 -172.1 -64.2
H19 114.2 -108.2 -248.0
H20 253.3 61.3 -362.3
H21 188.3 336.8 -65.6
H22 46.8 180.1 62.5
H23 102.9 -38.7 170.4
H24 58.8 -207.0 147.9

Bonds of each atom but hydrogen, with their lengths:
Cl1: C2 180.4
C2: Cl1 180.4, C3 152.1, C12 153.1, H13 108.5
C3: C2 152.1, C4 152.4, H14 108.8, H15 109.3
C4: C3 152.4, C5 154.1, H16 109.0, H17 108.9
C5: C4 154.1, C6 150.3, C12 155.5, H18 109.1
C6: C5 150.3, C7 139.0, C11 139.5
C7: C6 139.0, C8 139.2, H19 108.2
C8: C7 139.2, N9 133.4, H20 108.2
N9: C8 133.4, C10 133.7
C10: N9 133.7, C11 138.8, H21 108.2
C11: C6 139.5, C10 138.8, H22 108.3
C12: C2 153.1, C5 155.5, H23 108.7, H24 109.0

Aromatic bonds: C6:C7, C6:C11, C7:C8, C8:N9, N9:C10, C10:C11

C5 [C@@H]: H18, C6, C12 clockwise seen from C4

SMILES: Cl[C@H]1CC[C@@H](c2ccncc2)C1